Relaxed molecules, calculated positions (Å). Atoms in the order of the SMILES, hydrogens last

Nc1ccc([C@H]2C[C@@H]2C(=O)O)cc1

atom x y z
N1 -3.82 -1.43 -1.49
C2 -2.68 -0.86 -0.90
C3 -2.35 -1.13 0.42
C4 -1.19 -0.61 0.98
C5 -0.33 0.19 0.23
C6 0.91 0.78 0.81
C7 1.71 0.04 1.83
C8 2.26 0.19 0.42
C9 3.36 1.14 0.23
O10 3.53 2.15 0.88
O11 4.19 0.77 -0.77
C12 -0.67 0.46 -1.10
C13 -1.83 -0.06 -1.66
H14 -4.54 -1.67 -0.83
H15 -4.19 -0.91 -2.27
H16 -3.00 -1.75 1.02
H17 -0.95 -0.82 2.01
H18 0.94 1.85 0.91
H19 1.39 -0.95 2.11
H20 2.21 0.62 2.59
H21 2.25 -0.68 -0.22
H22 4.87 1.46 -0.82
H23 -0.02 1.07 -1.70
H24 -2.07 0.16 -2.69

Bonds of each atom but hydrogen, with their lengths:
N1: C2 1.40, H14 1.01, H15 1.01
C2: N1 1.40, C3 1.39, C13 1.39
C3: C2 1.39, C4 1.39, H16 1.08
C4: C3 1.39, C5 1.39, H17 1.08
C5: C4 1.39, C6 1.49, C12 1.40
C6: C5 1.49, C7 1.49, C8 1.52, H18 1.08
C7: C6 1.49, C8 1.52, H19 1.08, H20 1.08
C8: C6 1.52, C7 1.52, C9 1.47, H21 1.08
C9: C8 1.47, O10 1.21, O11 1.35
O10: C9 1.21
O11: C9 1.35, H22 0.97
C12: C5 1.40, C13 1.39, H23 1.07
C13: C2 1.39, C12 1.39, H24 1.08

FC(F)(F)[C@@H]1C=C[C@H](C2CCC2)C=C1

atom x y z
F1 2.45 3.61 0.66
C2 2.57 2.28 0.59
F3 2.42 1.93 -0.69
F4 3.83 1.98 0.93
C5 1.57 1.58 1.50
C6 1.78 0.10 1.46
C7 0.83 -0.76 1.09
C8 -0.54 -0.35 0.63
C9 -0.79 -0.80 -0.81
C10 -0.83 -2.32 -1.11
C11 -1.98 -2.03 -2.11
C12 -2.22 -0.69 -1.38
C13 -0.77 1.12 0.77
C14 0.17 1.99 1.14
H15 1.82 1.96 2.50
H16 2.75 -0.27 1.76
H17 1.04 -1.82 1.09
H18 -1.28 -0.88 1.25
H19 -0.07 -0.30 -1.46
H20 -1.20 -2.87 -0.24
H21 0.07 -2.79 -1.48
H22 -1.59 -1.87 -3.11
H23 -2.80 -2.74 -2.15
H24 -2.46 0.19 -1.98
H25 -2.96 -0.80 -0.59
H26 -1.76 1.49 0.53
H27 -0.06 3.05 1.21

Bonds of each atom but hydrogen, with their lengths:
F1: C2 1.34
C2: F1 1.34, F3 1.34, F4 1.34, C5 1.52
F3: C2 1.34
F4: C2 1.34
C5: C2 1.52, C6 1.50, C14 1.50, H15 1.10
C6: C5 1.50, C7 1.33, H16 1.08
C7: C6 1.33, C8 1.50, H17 1.08
C8: C7 1.50, C9 1.53, C13 1.49, H18 1.10
C9: C8 1.53, C10 1.55, C12 1.54, H19 1.09
C10: C9 1.55, C11 1.55, H20 1.09, H21 1.08
C11: C10 1.55, C12 1.54, H22 1.09, H23 1.09
C12: C9 1.54, C11 1.54, H24 1.09, H25 1.09
C13: C8 1.49, C14 1.33, H26 1.08
C14: C5 1.50, C13 1.33, H27 1.09

C[C@H]1N[C@@H]1[C@H]1CO1

atom x y z
C1 -1.79 0.00 1.43
C2 -0.47 -0.32 0.81
N3 -0.36 -1.63 0.14
C4 -0.31 -0.39 -0.66
C5 0.98 0.00 -1.30
C6 1.68 1.23 -0.94
O7 2.13 -0.05 -0.46
H8 -1.92 1.07 1.57
H9 -2.60 -0.37 0.80
H10 -1.89 -0.48 2.41
H11 0.41 0.00 1.36
H12 0.59 -1.97 0.25
H13 -1.19 -0.23 -1.27
H14 1.15 -0.42 -2.29
H15 1.25 1.87 -0.19
H16 2.34 1.70 -1.66

Bonds of each atom but hydrogen, with their lengths:
C1: C2 1.49, H8 1.09, H9 1.09, H10 1.10
C2: C1 1.49, N3 1.48, C4 1.48, H11 1.09
N3: C2 1.48, C4 1.48, H12 1.01
C4: C2 1.48, N3 1.48, C5 1.49, H13 1.08
C5: C4 1.49, C6 1.46, O7 1.42, H14 1.09
C6: C5 1.46, O7 1.44, H15 1.08, H16 1.08
O7: C5 1.42, C6 1.44

Nc1ccc(CC(O)(O)[SiH3])cc1

atom x y z
N1 2.17 2.67 2.67
C2 1.67 1.82 1.68
C3 1.87 0.44 1.77
C4 1.32 -0.41 0.81
C5 0.57 0.09 -0.26
C6 -0.05 -0.84 -1.26
C7 -1.51 -1.17 -0.94
O8 -1.67 -1.60 0.40
O9 -2.24 0.03 -1.16
Si10 -2.21 -2.56 -2.03
C11 0.37 1.47 -0.33
C12 0.92 2.32 0.62
H13 2.33 3.62 2.35
H14 2.97 2.31 3.15
H15 2.45 0.03 2.58
H16 1.49 -1.47 0.89
H17 -0.02 -0.41 -2.26
H18 0.51 -1.78 -1.29
H19 -1.17 -0.99 0.96
H20 -3.12 -0.11 -0.80
H21 -2.00 -2.20 -3.44
H22 -1.53 -3.84 -1.74
H23 -3.66 -2.68 -1.75
H24 -0.22 1.88 -1.14
H25 0.75 3.39 0.54

Bonds of each atom but hydrogen, with their lengths:
N1: C2 1.40, H13 1.02, H14 1.00
C2: N1 1.40, C3 1.40, C12 1.39
C3: C2 1.40, C4 1.40, H15 1.08
C4: C3 1.40, C5 1.40, H16 1.08
C5: C4 1.40, C6 1.50, C11 1.40
C6: C5 1.50, C7 1.53, H17 1.09, H18 1.09
C7: C6 1.53, O8 1.42, O9 1.42, Si10 1.90
O8: C7 1.42, H19 0.97
O9: C7 1.42, H20 0.96
Si10: C7 1.90, H21 1.47, H22 1.48, H23 1.48
C11: C5 1.40, C12 1.39, H24 1.08
C12: C2 1.39, C11 1.39, H25 1.09

C=C[C@H](O/C=C/c1ccc(OC)cc1)OC(C)=O

atom x y z
C1 -0.74 3.54 -4.43
C2 -0.36 3.55 -3.15
C3 0.13 2.33 -2.47
O4 -0.64 2.13 -1.32
C5 -0.49 0.90 -0.73
C6 -0.95 0.68 0.50
C7 -0.87 -0.60 1.20
C8 -1.62 -0.80 2.36
C9 -1.59 -2.00 3.06
C10 -0.79 -3.04 2.61
O11 -0.68 -4.26 3.21
C12 -1.45 -4.46 4.38
C13 -0.02 -2.86 1.46
C14 -0.06 -1.66 0.77
O15 1.49 2.58 -2.08
C16 2.37 1.55 -2.17
C17 3.73 1.98 -1.71
O18 2.08 0.45 -2.57
H19 -0.72 2.64 -5.01
H20 -1.10 4.44 -4.91
H21 -0.38 4.45 -2.55
H22 0.12 1.45 -3.11
H23 -0.01 0.15 -1.35
H24 -1.43 1.50 1.02
H25 -2.25 0.00 2.72
H26 -2.20 -2.11 3.95
H27 -1.16 -3.75 5.17
H28 -1.23 -5.47 4.71
H29 -2.51 -4.36 4.18
H30 0.61 -3.67 1.13
H31 0.57 -1.55 -0.10
H32 4.06 2.84 -2.28
H33 4.42 1.15 -1.83
H34 3.67 2.28 -0.66

Bonds of each atom but hydrogen, with their lengths:
C1: C2 1.34, H19 1.07, H20 1.08
C2: C1 1.34, C3 1.48, H21 1.08
C3: C2 1.48, O4 1.40, O15 1.44, H22 1.09
O4: C3 1.40, C5 1.37
C5: O4 1.37, C6 1.33, H23 1.09
C6: C5 1.33, C7 1.46, H24 1.08
C7: C6 1.46, C8 1.40, C14 1.40
C8: C7 1.40, C9 1.39, H25 1.08
C9: C8 1.39, C10 1.39, H26 1.08
C10: C9 1.39, O11 1.36, C13 1.40
O11: C10 1.36, C12 1.41
C12: O11 1.41, H27 1.10, H28 1.09, H29 1.08
C13: C10 1.40, C14 1.38, H30 1.08
C14: C7 1.40, C13 1.38, H31 1.08
O15: C3 1.44, C16 1.36
C16: O15 1.36, C17 1.50, O18 1.21
C17: C16 1.50, H32 1.08, H33 1.09, H34 1.09
O18: C16 1.21

FC(Cl)Cl

atom x y z
F1 0.98 -0.71 0.67
C2 0.02 0.04 0.11
Cl3 0.66 0.82 -1.32
Cl4 -1.37 -0.96 -0.27
H5 -0.29 0.81 0.81

Bonds of each atom but hydrogen, with their lengths:
F1: C2 1.34
C2: F1 1.34, Cl3 1.75, Cl4 1.75, H5 1.09
Cl3: C2 1.75
Cl4: C2 1.75

S=CC[C@H]1CO1

atom x y z
S1 -2.86 0.46 -1.56
C2 -1.79 -0.19 -0.55
C3 -0.67 0.54 0.12
C4 0.66 -0.03 -0.29
C5 1.75 -0.20 0.66
O6 0.97 -1.32 0.25
H7 -1.83 -1.26 -0.34
H8 -0.77 0.42 1.20
H9 -0.72 1.60 -0.13
H10 0.90 0.06 -1.34
H11 1.60 0.11 1.69
H12 2.77 -0.20 0.30

Bonds of each atom but hydrogen, with their lengths:
S1: C2 1.61
C2: S1 1.61, C3 1.50, H7 1.09
C3: C2 1.50, C4 1.50, H8 1.09, H9 1.09
C4: C3 1.50, C5 1.46, O6 1.43, H10 1.08
C5: C4 1.46, O6 1.43, H11 1.09, H12 1.08
O6: C4 1.43, C5 1.43

N#Cc1ccc([C@H]2CC[C@@H]([SiH3])C2)cc1

atom x y z
N1 1.12 3.33 5.42
C2 1.02 2.68 4.47
C3 0.89 1.88 3.29
C4 2.02 1.25 2.75
C5 1.88 0.47 1.61
C6 0.64 0.30 0.99
C7 0.52 -0.54 -0.25
C8 -0.42 -1.75 -0.11
C9 -0.83 -2.13 -1.55
C10 -0.32 -0.97 -2.45
Si11 -1.50 -0.54 -3.84
C12 -0.05 0.18 -1.48
C13 -0.47 0.94 1.55
C14 -0.35 1.72 2.69
H15 2.98 1.38 3.22
H16 2.75 -0.01 1.19
H17 1.52 -0.91 -0.51
H18 -1.30 -1.46 0.47
H19 0.06 -2.58 0.42
H20 -1.91 -2.24 -1.61
H21 -0.40 -3.08 -1.86
H22 0.63 -1.27 -2.89
H23 -2.80 -0.15 -3.25
H24 -1.72 -1.71 -4.72
H25 -0.98 0.58 -4.65
H26 -0.98 0.69 -1.20
H27 0.64 0.93 -1.88
H28 -1.44 0.82 1.09
H29 -1.22 2.20 3.11

Bonds of each atom but hydrogen, with their lengths:
N1: C2 1.16
C2: N1 1.16, C3 1.43
C3: C2 1.43, C4 1.40, C14 1.39
C4: C3 1.40, C5 1.39, H15 1.08
C5: C4 1.39, C6 1.40, H16 1.08
C6: C5 1.40, C7 1.50, C13 1.40
C7: C6 1.50, C8 1.54, C12 1.53, H17 1.10
C8: C7 1.54, C9 1.54, H18 1.09, H19 1.10
C9: C8 1.54, C10 1.55, H20 1.09, H21 1.09
C10: C9 1.55, Si11 1.87, C12 1.53, H22 1.09
Si11: C10 1.87, H23 1.48, H24 1.48, H25 1.48
C12: C7 1.53, C10 1.53, H26 1.10, H27 1.09
C13: C6 1.40, C14 1.39, H28 1.08
C14: C3 1.39, C13 1.39, H29 1.08